Calculated proton affinities of CN(C)CON=O (gas phase, 298.15 K, machine-learned potential, ±0.019 eV):

{"ion_formed": "C[NH+](C)CON=O", "atom": "N", "proton_affinity_ev": 9.513}